## Reaction enthalpies from bond strengths, calculated (gas phase, 298.15 K, bond dissociation enthalpies in kcal/mol, from a machine-learned potential, ±0.6 kcal/mol)

OCc1coc(Cc2ccccc2)n1 + CCl -> CCc1nc(CO)co1 + Clc1ccccc1; broken C-C in OCc1coc(Cc2ccccc2)n1 90.6, C-Cl in CCl 83.6; formed C-C in CCc1nc(CO)co1 78.2, C-Cl in Clc1ccccc1 96.9; ΔH 174.2 - 175.1 = -0.9 kcal/mol